# Conformers of CC[C@]12CCCC[C@H]1[C@@H]2[N+](=O)[O-], computed (isolated molecules, atoms numbered as in the SMILES, hydrogens last, from a machine-learned potential, ±0.004 eV)

| conformer | shape | energy above the lowest (eV) |
| --- | --- | --- |
| 1 | C1-C2-C3-C4 -64°; C8-C9-N10-O11 -14° | 0.000 |
| 2 | C1-C2-C3-C4 73°; C8-C9-N10-O11 -11° | 0.024 |
| 3 | C1-C2-C3-C4 -72°; C8-C9-N10-O11 -14° | 0.142 |
| 4 | C1-C2-C3-C4 60°; C8-C9-N10-O11 -13° | 0.184 |